## Electron affinities of radicals (computed, isolated molecules, 298.15 K, machine-learned potential, ±0.5 kcal/mol)

radical,anion,electron affinity (kcal/mol)
[C]#CCCC(O)=CC,[C-]#CCCC(O)=CC,80.4
C#CCCC([O])=CC,C#CCCC([O-])=CC,42.5